Computed positions (Å), a relaxed molecule. Atoms in the order of the SMILES, hydrogens last

## C=C[C@@H]1C=C1OC

Bonds of each atom but hydrogen, with their lengths:
C1: C2 1.334, H8 1.080, H9 1.082
C2: C1 1.334, C3 1.480, H10 1.085
C3: C2 1.480, C4 1.546, C5 1.477, H11 1.089
C4: C3 1.546, C5 1.294, H12 1.070
C5: C3 1.477, C4 1.294, O6 1.325
O6: C5 1.325, C7 1.430
C7: O6 1.430, H13 1.085, H14 1.089, H15 1.088

Angles: C1–C2–C3 124°, C2–C3–C4 120°, C2–C3–C5 121°, C4–C3–C5 51°, C3–C4–C5 62°, C3–C5–C4 67°, C3–C5–O6 142°, C4–C5–O6 151°, C5–O6–C7 112°

atom x y z
C1 -2.846 1.154 0.416
C2 -1.774 0.361 0.453
C3 -0.712 0.362 -0.578
C4 0.028 -0.949 -0.932
C5 0.669 -0.052 -0.255
O6 1.758 0.367 0.373
C7 2.813 -0.597 0.318
H8 -3.603 1.116 1.186
H9 -2.987 1.862 -0.390
H10 -1.647 -0.345 1.267
H11 -0.866 1.094 -1.370
H12 -0.071 -1.895 -1.423
H13 3.649 -0.167 0.860
H14 3.091 -0.787 -0.718
H15 2.495 -1.525 0.789